Calculated electron affinities of radicals (gas phase, 298.15 K, ±0.5 kcal/mol):

{"radical": "CCC[C](C)C(=O)OC", "anion": "CCC[C-](C)C(=O)OC", "electron_affinity_kcal_per_mol": 32.2}